# Tautomers, computed (gas phase, 298.15 K, machine-learned potential, ±1.2 kJ/mol)

| tautomer A | tautomer B | ΔH (A to B) (kJ/mol) | ΔG (A to B) (kJ/mol) |
| --- | --- | --- | --- |
| C=C(O)C1CO1 | CC(=O)C1CO1 | -40.1 | -43.8 |
| C=C(O)C1CO1 | CC(O)=C1CO1 | 48.6 | 44.5 |
| C=C(S)C1CO1 | CC(=S)C1CO1 | -13.7 | -13.1 |
| C=C(S)C1CO1 | CC(S)=C1CO1 | 27.7 | 25.5 |